Calculated conformers of N#C[C@H]1CCC[C@@H](CN)C1 (gas phase, atoms numbered as in the SMILES, hydrogens last, machine-learned potential, ±0.004 eV)

conformer	shape	energy above the lowest (eV)
1	C6-C7-C8-N9 -175°; C7-C8-N9-H21 166°; C2 on C3 equatorial; C8 on C7 equatorial	0.000
2	C6-C7-C8-N9 -63°; C7-C8-N9-H21 171°; C2 on C3 equatorial; C8 on C7 equatorial	0.000
3	C6-C7-C8-N9 -175°; C7-C8-N9-H21 54°; C2 on C3 equatorial; C8 on C7 equatorial	0.011
4	C6-C7-C8-N9 -62°; C7-C8-N9-H21 -57°; C2 on C3 equatorial; C8 on C7 equatorial	0.013
5	C6-C7-C8-N9 62°; C7-C8-N9-H21 61°; C2 on C3 equatorial; C8 on C7 equatorial	0.033